A relaxed molecule, calculated positions (Å). Atoms in the order of the SMILES, hydrogens last

atom x y z
C1 -2.99 3.17 2.18
C2 -1.88 2.24 2.10
C3 -0.95 1.46 2.02
C4 0.15 0.55 1.96
C5 0.61 0.00 0.82
C6 0.06 0.28 -0.49
C7 0.51 -0.26 -1.64
C8 1.63 -1.23 -1.77
C9 1.38 -2.52 -2.50
C10 1.59 -2.54 -1.02
H11 -3.02 3.66 3.15
H12 -3.94 2.65 2.03
H13 -2.91 3.94 1.42
H14 0.62 0.30 2.90
H15 1.45 -0.67 0.89
H16 -0.77 0.97 -0.53
H17 0.04 0.05 -2.57
H18 2.61 -0.80 -1.91
H19 2.17 -2.91 -3.13
H20 0.38 -2.70 -2.86
H21 0.73 -2.72 -0.39
H22 2.53 -2.93 -0.64

SMILES: CC#C/C=C\C=C/C1CC1